# Tautomeric equilibria, computed (gas phase, 298.15 K, ±0.02 eV)

| tautomer A | tautomer B | ΔH (A to B) (eV) | ΔG (A to B) (eV) |
| --- | --- | --- | --- |
| COC(O)=COC(=O)NCC1CC1 | COC(=O)COC(=O)NCC1CC1 | -1.156 | -1.188 |
| COC(O)=COC(O)=NCC1CC1 | COC(=O)COC(=O)NCC1CC1 | -1.932 | -1.946 |
| COC(=O)COC(O)=NCC1CC1 | COC(=O)COC(=O)NCC1CC1 | -0.861 | -0.871 |
| COC(=O)COC(O)=NC=CO | COC(=O)COC(=O)NCC=O | -0.980 | -1.013 |
| COC(O)=COC(O)=NC=CO | COC(=O)COC(=O)NCC=O | -2.112 | -2.135 |
| COC(O)=COC(O)=NCC=O | COC(=O)COC(=O)NCC=O | -1.957 | -1.997 |
| COC(O)=COC(=O)NC=CO | COC(=O)COC(=O)NCC=O | -1.421 | -1.431 |
| COC(O)=COC(O)=NCCO | COC(=O)COC(=O)NCCO | -1.972 | -1.953 |
| COC(=O)COC(O)=NCCO | COC(=O)COC(=O)NCCO | -0.883 | -0.880 |
| COC(O)=COC(=O)NCCO | COC(=O)COC(=O)NCCO | -1.252 | -1.237 |